Distorted molecules, computed positions (Å) and forces (kcal/mol/Å, ±0.2). Atoms in the order of the SMILES, hydrogens last

# CC(=O)COS(=O)(=O)c1ccccc1

Energy above the relaxed shape: 54.4 kcal/mol

24
positions, forces
C 1.864 -3.288 0.705 -24.7 6.0 33.7
C 0.352 -2.869 0.969 140.9 15.6 -21.0
O -0.467 -3.685 0.956 -91.5 -62.3 4.8
C 0.075 -1.439 1.209 -14.3 33.8 9.9
O 1.164 -0.501 0.947 -5.3 -37.0 12.8
S 1.317 -0.078 -0.549 45.4 307.4 135.1
O 0.872 -0.994 -1.387 -39.6 -182.2 -145.8
O 2.532 0.761 -0.549 -40.7 -69.6 -10.7
C -0.059 1.237 -0.632 50.4 -8.0 24.5
C 0.153 2.497 0.003 -119.5 -59.7 -61.3
C -1.003 3.354 -0.032 113.2 33.3 31.1
C -2.093 3.043 -0.712 -46.6 3.7 4.9
C -2.214 1.763 -1.195 -144.3 47.0 -68.2
C -1.263 0.889 -1.259 86.0 -98.5 0.8
H 2.016 -4.372 0.770 -10.3 8.3 -3.5
H 2.158 -2.906 -0.235 5.9 4.4 -27.4
H 2.530 -2.810 1.418 -0.6 2.6 5.2
H -0.154 -1.320 2.266 2.7 2.1 1.6
H -0.827 -1.160 0.661 3.2 2.8 -1.1
H 1.061 2.690 0.376 68.2 23.9 35.9
H -0.823 4.361 0.345 -9.0 -3.9 2.3
H -2.892 3.773 -0.770 -1.0 -7.1 -3.8
H -3.168 1.564 -1.784 27.1 1.4 22.9
H -1.381 -0.126 -1.759 4.4 36.0 17.4

# FC(F)(F)OCOCOCc1ccco1

Energy above the relaxed shape: 102.6 kcal/mol

24
positions, forces
F 5.148 -0.546 -1.262 -16.4 -8.6 -33.2
C 3.885 -0.428 -1.722 56.0 -85.2 -46.9
F 3.899 -0.146 -3.193 -4.2 -12.1 90.6
F 3.366 -1.882 -1.701 18.3 88.2 -2.9
O 3.324 0.399 -0.954 -82.0 22.5 -36.7
C 1.769 0.697 -1.525 -12.7 -299.9 246.0
O 1.135 0.919 -0.319 2.2 13.5 -56.7
C 0.724 -0.275 0.322 -119.3 59.5 9.7
O -0.247 -1.022 -0.406 36.9 -20.4 9.0
C -1.545 -0.420 -0.612 -29.1 -109.2 71.3
C -2.236 -0.130 0.737 53.1 50.2 -100.2
C -2.430 1.153 1.267 -21.2 -135.0 19.9
C -3.094 0.824 2.447 -18.1 -31.9 42.6
C -3.182 -0.538 2.560 -45.5 -61.4 44.6
O -2.630 -1.185 1.440 -20.8 50.5 38.2
H 1.894 1.383 -2.055 36.9 250.9 -183.1
H 1.492 -0.310 -1.963 6.2 33.5 4.6
H 1.521 -0.819 0.597 61.3 -57.1 7.5
H 0.241 0.158 1.233 8.6 -12.9 -11.4
H -1.272 0.389 -1.098 -1.3 101.2 -57.4
H -2.163 -1.176 -1.238 29.0 31.2 23.5
H -2.272 2.100 0.998 23.2 70.2 -40.1
H -3.482 1.467 3.199 -3.7 9.8 7.5
H -3.776 -1.288 3.311 42.9 52.4 -46.4